Conformers, calculated (isolated molecules, atoms numbered as in the SMILES, hydrogens last, machine-learned potential, ±0.1 kcal/mol)

COCCSCO:

conformer: shape, ΔE (kcal/mol)
- 1: C1-O2-C3-C4 -180°; O2-C3-C4-S5 73°; C3-C4-S5-C6 -82°; C4-S5-C6-O7 81°; S5-C6-O7-H17 -58°; hydrogen bond O7-H···O2 1.85 Å, 0.00
- 2: C1-O2-C3-C4 80°; O2-C3-C4-S5 69°; C3-C4-S5-C6 -77°; C4-S5-C6-O7 85°; S5-C6-O7-H17 -57°; hydrogen bond O7-H···O2 1.86 Å, 1.36
- 3: C1-O2-C3-C4 -176°; O2-C3-C4-S5 67°; C3-C4-S5-C6 -88°; C4-S5-C6-O7 -68°; S5-C6-O7-H17 -54°, 2.69
- 4: C1-O2-C3-C4 71°; O2-C3-C4-S5 65°; C3-C4-S5-C6 -79°; C4-S5-C6-O7 -61°; S5-C6-O7-H17 -55°, 3.25
- 5: C1-O2-C3-C4 177°; O2-C3-C4-S5 53°; C3-C4-S5-C6 43°; C4-S5-C6-O7 -82°; S5-C6-O7-H17 23°; hydrogen bond O7-H···O2 1.98 Å, 3.43

COCCSCOC:

- 1: C1-O2-C3-C4 179°; O2-C3-C4-S5 175°; C3-C4-S5-C6 79°; C4-S5-C6-O7 -73°; S5-C6-O7-C8 -70°, 0.00
- 2: C1-O2-C3-C4 82°; O2-C3-C4-S5 178°; C3-C4-S5-C6 87°; C4-S5-C6-O7 -67°; S5-C6-O7-C8 -69°, 1.02
- 3: C1-O2-C3-C4 63°; O2-C3-C4-S5 50°; C3-C4-S5-C6 73°; C4-S5-C6-O7 -66°; S5-C6-O7-C8 -64°, 1.45
- 4: C1-O2-C3-C4 178°; O2-C3-C4-S5 -70°; C3-C4-S5-C6 83°; C4-S5-C6-O7 66°; S5-C6-O7-C8 -174°, 1.94
- 5: C1-O2-C3-C4 180°; O2-C3-C4-S5 177°; C3-C4-S5-C6 86°; C4-S5-C6-O7 -70°; S5-C6-O7-C8 -179°, 2.03

COCCSCOC(C)=O:

- 1: C1-O2-C3-C4 -177°; O2-C3-C4-S5 69°; C3-C4-S5-C6 -83°; C4-S5-C6-O7 -70°; S5-C6-O7-C8 -178°, 0.00
- 2: C1-O2-C3-C4 -180°; O2-C3-C4-S5 -177°; C3-C4-S5-C6 -81°; C4-S5-C6-O7 76°; S5-C6-O7-C8 175°, 0.41
- 3: C1-O2-C3-C4 -176°; O2-C3-C4-S5 80°; C3-C4-S5-C6 -57°; C4-S5-C6-O7 88°; S5-C6-O7-C8 -168°, 0.54
- 4: C1-O2-C3-C4 180°; O2-C3-C4-S5 179°; C3-C4-S5-C6 -79°; C4-S5-C6-O7 -71°; S5-C6-O7-C8 180°, 0.61
- 5: C1-O2-C3-C4 -82°; O2-C3-C4-S5 -178°; C3-C4-S5-C6 -88°; C4-S5-C6-O7 71°; S5-C6-O7-C8 177°, 1.58

COCCSCOc1ccccc1:

- 1: C1-O2-C3-C4 -179°; O2-C3-C4-S5 69°; C3-C4-S5-C6 -83°; C4-S5-C6-O7 -69°; S5-C6-O7-C8 174°, 0.00
- 2: C1-O2-C3-C4 -81°; O2-C3-C4-S5 176°; C3-C4-S5-C6 -77°; C4-S5-C6-O7 -59°; S5-C6-O7-C8 -75°, 0.59
- 3: C1-O2-C3-C4 -179°; O2-C3-C4-S5 -55°; C3-C4-S5-C6 -48°; C4-S5-C6-O7 -54°; S5-C6-O7-C8 -73°, 0.67
- 4: C1-O2-C3-C4 -75°; O2-C3-C4-S5 -175°; C3-C4-S5-C6 81°; C4-S5-C6-O7 65°; S5-C6-O7-C8 74°, 0.69
- 5: C1-O2-C3-C4 -83°; O2-C3-C4-S5 -178°; C3-C4-S5-C6 -87°; C4-S5-C6-O7 70°; S5-C6-O7-C8 -176°, 1.36